Computed bond strengths (gas phase, 298.15 K, ±0.5 kcal/mol)

C#CCCOP(C)(=O)OC

| bond | radicals formed | bond dissociation enthalpy (kcal/mol) |
| --- | --- | --- |
| C-H | [C]#CCCOP(C)(=O)OC + hydrogen atom ([H]) | 133.3 |
| C-C | [C]#C + [CH2]COP(C)(=O)OC | 125.8 |
| O-P | C#CCC[O] + CO[P](C)=O | 110.1 |
| O-P | C#CCCO[P](C)=O + methoxy radical (C[O]) | 110.0 |
| C-H | C#CCCOP([CH2])(=O)OC + hydrogen atom ([H]) | 103.6 |
| C-H | C#CCCOP(C)(=O)O[CH2] + hydrogen atom ([H]) | 98.9 |
| C-H | C#CC[CH]OP(C)(=O)OC + hydrogen atom ([H]) | 98.7 |
| C-P | C#CCCO[P](=O)OC + methyl radical ([CH3]) | 94.3 |
| C-O | C#CC[CH2] + COP(C)([O])=O | 92.8 |
| C-H | C#C[CH]COP(C)(=O)OC + hydrogen atom ([H]) | 90.0 |
| C-O | C#CCCOP(C)([O])=O + methyl radical ([CH3]) | 90.0 |
| C-C | C#C[CH2] + [CH2]OP(C)(=O)OC | 78.4 |

C#CCCP(=O)(OC)OC

| bond | radicals formed | bond dissociation enthalpy (kcal/mol) |
| --- | --- | --- |
| C-H | [C]#CCCP(=O)(OC)OC + hydrogen atom ([H]) | 133.4 |
| C-C | [C]#C + [CH2]CP(=O)(OC)OC | 124.1 |
| O-P | C#CCC[P](=O)OC + methoxy radical (C[O]) | 109.7 |
| C-H | C#CCCP(=O)(O[CH2])OC + hydrogen atom ([H]) | 100.0 |
| C-H | C#CC[CH]P(=O)(OC)OC + hydrogen atom ([H]) | 100.0 |
| C-P | C#CC[CH2] + CO[P](=O)OC | 92.1 |
| C-O | C#CCCP([O])(=O)OC + methyl radical ([CH3]) | 89.9 |
| C-H | C#C[CH]CP(=O)(OC)OC + hydrogen atom ([H]) | 89.1 |
| C-C | C#C[CH2] + [CH2]P(=O)(OC)OC | 78.6 |